Computed enthalpies of homolysis of CC(=O)CPCC1CO1 (isolated molecules, 298.15 K, from a machine-learned potential, ±0.02 eV):

bond	radicals formed	enthalpy of homolysis (eV)
C-H	CC(=O)CPCC1[CH]O1 + [H]	4.517
C-H	CC(=O)CPC[C]1CO1 + [H]	4.445
C-H	[CH2]C(=O)CPCC1CO1 + [H]	4.171
C-H	CC(=O)CP[CH]C1CO1 + [H]	4.069
C-C	[CH2]PCC(C)=O + [CH]1CO1	4.019
C-H	CC(=O)[CH]PCC1CO1 + [H]	3.891
C-C	[CH3] + O=[C]CPCC1CO1	3.679
P-H	CC(=O)C[P]CC1CO1 + [H]	3.519
C-C	C[C]=O + [CH2]PCC1CO1	3.495
C-P	CC(=O)C[PH] + [CH2]C1CO1	3.114
C-P	[CH2]C(C)=O + [PH]CC1CO1	2.989